Calculated positions (Å), relaxed molecules. Atoms in the order of the SMILES, hydrogens last

CC(C)[C@@H]1CCC=C1[N+](=O)[O-]

Bonds of each atom but hydrogen, with their lengths:
C1: C2 1.523, H12 1.091, H13 1.089, H14 1.090
C2: C1 1.523, C3 1.524, C4 1.541, H15 1.092
C3: C2 1.524, H16 1.091, H17 1.090, H18 1.090
C4: C2 1.541, C5 1.550, C8 1.501, H19 1.090
C5: C4 1.550, C6 1.545, H20 1.088, H21 1.088
C6: C5 1.545, C7 1.499, H22 1.090, H23 1.092
C7: C6 1.499, C8 1.331, H24 1.078
C8: C4 1.501, C7 1.331, N9 1.451
N9: C8 1.451, O10 1.227, O11 1.224
O10: N9 1.227
O11: N9 1.224

atom x y z
C1 0.137 2.500 0.307
C2 0.463 1.159 -0.338
C3 1.752 0.582 0.235
C4 -0.734 0.198 -0.203
C5 -0.981 -0.341 1.229
C6 -0.425 -1.782 1.263
C7 -0.354 -2.165 -0.185
C8 -0.537 -1.090 -0.948
N9 -0.511 -1.142 -2.398
O10 -0.776 -0.101 -2.991
O11 -0.239 -2.205 -2.940
H12 -0.017 2.395 1.382
H13 -0.764 2.936 -0.122
H14 0.956 3.205 0.161
H15 0.606 1.328 -1.407
H16 1.680 0.447 1.315
H17 2.002 -0.380 -0.213
H18 2.584 1.261 0.047
H19 -1.614 0.720 -0.580
H20 -0.533 0.293 1.991
H21 -2.052 -0.368 1.418
H22 -1.059 -2.459 1.835
H23 0.572 -1.830 1.707
H24 -0.157 -3.156 -0.562

FC(F)(F)Oc1ccnc(C(F)(F)F)n1

Bonds of each atom but hydrogen, with their lengths:
F1: C2 1.320
C2: F1 1.320, F3 1.321, F4 1.319, O5 1.372
F3: C2 1.321
F4: C2 1.319
O5: C2 1.372, C6 1.362
C6: O5 1.362, C7 1.394, N15 1.311
C7: C6 1.394, C8 1.377, H16 1.078
C8: C7 1.377, N9 1.345, H17 1.080
N9: C8 1.345, C10 1.316
C10: N9 1.316, C11 1.521, N15 1.334
C11: C10 1.521, F12 1.335, F13 1.323, F14 1.333
F12: C11 1.335
F13: C11 1.323
F14: C11 1.333
N15: C6 1.311, C10 1.334

atom x y z
F1 -1.272 -0.952 2.509
C2 0.026 -1.191 2.523
F3 0.663 -0.098 2.904
F4 0.271 -2.150 3.395
O5 0.479 -1.658 1.315
C6 0.359 -0.887 0.199
C7 0.836 -1.448 -0.985
C8 0.707 -0.661 -2.108
N9 0.162 0.568 -2.075
C10 -0.243 0.967 -0.888
C11 -0.879 2.344 -0.781
F12 -2.152 2.233 -0.396
F13 -0.852 2.994 -1.933
F14 -0.242 3.081 0.129
N15 -0.179 0.306 0.269
H16 1.272 -2.434 -1.004
H17 1.046 -1.008 -3.073

O=C(O)C[C@@H]1C[C@@H]1c1ccccc1

Bonds of each atom but hydrogen, with their lengths:
O1: C2 1.204
C2: O1 1.204, O3 1.348, C4 1.504
O3: C2 1.348, H14 0.965
C4: C2 1.504, C5 1.500, H15 1.091, H16 1.092
C5: C4 1.500, C6 1.502, C7 1.510, H17 1.081
C6: C5 1.502, C7 1.503, H18 1.080, H19 1.078
C7: C5 1.510, C6 1.503, C8 1.490, H20 1.082
C8: C7 1.490, C9 1.392, C13 1.399
C9: C8 1.392, C10 1.393, H21 1.081
C10: C9 1.393, C11 1.389, H22 1.081
C11: C10 1.389, C12 1.391, H23 1.081
C12: C11 1.391, C13 1.390, H24 1.081
C13: C8 1.399, C12 1.390, H25 1.081

atom x y z
O1 -1.291 -1.652 2.144
C2 -1.404 -1.904 0.972
O3 -1.188 -3.138 0.473
C4 -1.808 -0.938 -0.108
C5 -1.965 0.463 0.403
C6 -1.865 1.607 -0.565
C7 -0.770 1.385 0.441
C8 0.577 0.893 0.036
C9 1.113 1.149 -1.223
C10 2.375 0.673 -1.571
C11 3.118 -0.063 -0.657
C12 2.595 -0.318 0.607
C13 1.335 0.156 0.952
H14 -0.946 -3.695 1.223
H15 -2.736 -1.309 -0.546
H16 -1.055 -0.991 -0.897
H17 -2.663 0.570 1.222
H18 -1.654 1.354 -1.594
H19 -2.518 2.455 -0.433
H20 -0.761 2.067 1.281
H21 0.545 1.730 -1.936
H22 2.776 0.882 -2.553
H23 4.097 -0.434 -0.926
H24 3.168 -0.888 1.325
H25 0.923 -0.054 1.929

N#CCC/C(O)=C\F

Bonds of each atom but hydrogen, with their lengths:
N1: C2 1.156
C2: N1 1.156, C3 1.462
C3: C2 1.462, C4 1.537, H9 1.089, H10 1.089
C4: C3 1.537, C5 1.498, H11 1.089, H12 1.087
C5: C4 1.498, O6 1.371, C7 1.330
O6: C5 1.371, H13 0.963
C7: C5 1.330, F8 1.348, H14 1.077
F8: C7 1.348

C5=C7 E: O6 and F8 on opposite sides

atom x y z
N1 -0.180 -2.822 0.815
C2 -0.198 -2.066 -0.060
C3 -0.168 -1.027 -1.088
C4 0.652 0.185 -0.617
C5 0.131 0.788 0.651
O6 0.489 0.226 1.849
C7 -0.609 1.893 0.687
F8 -0.904 2.553 -0.451
H9 -1.192 -0.726 -1.304
H10 0.259 -1.449 -1.997
H11 1.688 -0.113 -0.463
H12 0.626 0.934 -1.404
H13 0.397 -0.731 1.802
H14 -0.993 2.354 1.581

NC/C=C\[N+](=O)[O-]

Bonds of each atom but hydrogen, with their lengths:
N1: C2 1.462, H8 1.010, H9 1.012
C2: N1 1.462, C3 1.498, H10 1.092, H11 1.089
C3: C2 1.498, C4 1.332, H12 1.083
C4: C3 1.332, N5 1.448, H13 1.076
N5: C4 1.448, O6 1.226, O7 1.224
O6: N5 1.226
O7: N5 1.224

C3=C4 Z: C2 and N5 on the same side

atom x y z
N1 0.011 -0.445 2.244
C2 0.291 -0.531 0.812
C3 -0.681 0.334 0.069
C4 -0.694 0.687 -1.215
N5 0.300 0.251 -2.174
O6 1.100 -0.616 -1.842
O7 0.266 0.790 -3.272
H8 0.529 -1.157 2.739
H9 0.326 0.444 2.611
H10 1.312 -0.264 0.532
H11 0.153 -1.563 0.492
H12 -1.490 0.731 0.670
H13 -1.425 1.336 -1.665

COP(=O)(OC)OCC(=O)OCCl

Bonds of each atom but hydrogen, with their lengths:
C1: O2 1.439, H14 1.087, H15 1.083, H16 1.086
O2: C1 1.439, P3 1.566
P3: O2 1.566, O4 1.460, O5 1.567, O7 1.585
O4: P3 1.460
O5: P3 1.567, C6 1.435
C6: O5 1.435, H17 1.088, H18 1.088, H19 1.083
O7: P3 1.585, C8 1.413
C8: O7 1.413, C9 1.512, H20 1.088, H21 1.088
C9: C8 1.512, O10 1.196, O11 1.355
O10: C9 1.196
O11: C9 1.355, C12 1.405
C12: O11 1.405, Cl13 1.775, H22 1.082, H23 1.084
Cl13: C12 1.775

atom x y z
C1 -2.438 0.959 0.408
O2 -1.391 1.274 1.343
P3 -0.048 0.471 1.287
O4 -0.162 -0.977 1.141
O5 0.693 0.993 2.565
C6 0.231 0.528 3.841
O7 0.793 1.162 0.135
C8 1.552 0.329 -0.717
C9 0.678 -0.313 -1.770
O10 -0.468 -0.053 -1.993
O11 1.408 -1.231 -2.448
C12 0.737 -1.868 -3.506
Cl13 0.818 -0.899 -4.991
H14 -2.600 -0.116 0.380
H15 -3.324 1.468 0.768
H16 -2.165 1.315 -0.581
H17 0.194 -0.559 3.850
H18 -0.755 0.938 4.051
H19 0.945 0.884 4.574
H20 2.285 0.960 -1.216
H21 2.071 -0.454 -0.169
H22 1.259 -2.798 -3.689
H23 -0.310 -2.012 -3.267

C=C(C)CCCCl

Bonds of each atom but hydrogen, with their lengths:
C1: C2 1.335, H8 1.081, H9 1.081
C2: C1 1.335, C3 1.500, C4 1.504
C3: C2 1.500, H10 1.092, H11 1.087, H12 1.092
C4: C2 1.504, C5 1.532, H13 1.089, H14 1.092
C5: C4 1.532, C6 1.513, H15 1.093, H16 1.091
C6: C5 1.513, Cl7 1.791, H17 1.087, H18 1.086
Cl7: C6 1.791

atom x y z
C1 1.491 -0.307 -1.362
C2 0.497 -0.753 -0.590
C3 -0.647 -1.545 -1.150
C4 0.464 -0.466 0.886
C5 -0.659 0.496 1.286
C6 -0.566 1.848 0.614
Cl7 0.912 2.729 1.110
H8 2.304 0.272 -0.946
H9 1.511 -0.509 -2.424
H10 -1.594 -1.014 -1.029
H11 -0.507 -1.747 -2.209
H12 -0.751 -2.497 -0.626
H13 1.419 -0.045 1.198
H14 0.323 -1.400 1.434
H15 -1.630 0.069 1.024
H16 -0.654 0.631 2.369
H17 -0.511 1.754 -0.468
H18 -1.403 2.486 0.882

CC(=O)N/C=C\[C@@H]1C[C@@H]1OC(F)(F)F

Bonds of each atom but hydrogen, with their lengths:
C1: C2 1.508, H15 1.091, H16 1.083, H17 1.089
C2: C1 1.508, O3 1.212, N4 1.376
O3: C2 1.212
N4: C2 1.376, C5 1.391, H18 1.005
C5: N4 1.391, C6 1.337, H19 1.079
C6: C5 1.337, C7 1.480, H20 1.080
C7: C6 1.480, C8 1.512, C9 1.512, H21 1.084
C8: C7 1.512, C9 1.481, H22 1.081, H23 1.078
C9: C7 1.512, C8 1.481, O10 1.413, H24 1.081
O10: C9 1.413, C11 1.340
C11: O10 1.340, F12 1.316, F13 1.340, F14 1.339
F12: C11 1.316
F13: C11 1.340
F14: C11 1.339

C5=C6 Z: N4 and C7 on the same side

atom x y z
C1 1.217 3.230 1.371
C2 0.851 1.932 2.045
O3 1.145 1.667 3.191
N4 0.156 1.055 1.244
C5 -0.138 -0.244 1.644
C6 -0.854 -1.104 0.913
C7 -1.491 -0.755 -0.376
C8 -2.163 -1.847 -1.178
C9 -0.914 -1.236 -1.688
O10 0.224 -2.073 -1.652
C11 1.382 -1.444 -1.895
F12 2.366 -2.303 -1.731
F13 1.443 -0.968 -3.146
F14 1.590 -0.397 -1.087
H15 1.990 3.050 0.623
H16 1.597 3.916 2.118
H17 0.355 3.669 0.871
H18 0.010 1.306 0.282
H19 0.269 -0.500 2.610
H20 -0.986 -2.104 1.299
H21 -1.952 0.225 -0.425
H22 -2.067 -2.845 -0.775
H23 -3.083 -1.637 -1.699
H24 -0.949 -0.592 -2.556